# Calculated bond strengths (isolated molecules, 298.15 K, machine-learned potential, ±0.6 kcal/mol)

## C=CC(OC=CCC(C)=O)C(=C)C

bond: radicals formed | bond dissociation enthalpy (kcal/mol)
C-C: vinyl radical, [CH]=C + C=C(C)[CH]OC=CCC(C)=O | 87.4
C-O: C=C[CH]C(=C)C + CC(=O)CC=C[O] | 40.2
C-O: C=CC([O])C(=C)C + [CH]=CCC(C)=O | 102.8
C-C: [CH]=COC(C=C)C(=C)C + [CH2]C(C)=O | 96.8
C-C: [CH2]C=COC(C=C)C(=C)C + acetyl radical, C[C]=O | 68.0
C-C: C=CC(OC=CC[C]=O)C(=C)C + methyl radical, [CH3] | 85.5
C-C: C=C[CH]OC=CCC(C)=O + C=[C]C | 82.0
C-C: C=[C]C(C=C)OC=CCC(C)=O + methyl radical, [CH3] | 103.0
C-H: [CH]=CC(OC=CCC(C)=O)C(=C)C + hydrogen atom, [H] | 111.9
C-H: C=[C]C(OC=CCC(C)=O)C(=C)C + hydrogen atom, [H] | 110.4
C-H: C=C[C](OC=CCC(C)=O)C(=C)C + hydrogen atom, [H] | 78.4
C-H: C=CC(O[C]=CCC(C)=O)C(=C)C + hydrogen atom, [H] | 109.6
C-H: C=CC(OC=[C]CC(C)=O)C(=C)C + hydrogen atom, [H] | 111.1
C-H: C=CC(OC=C[CH]C(C)=O)C(=C)C + hydrogen atom, [H] | 79.4
C-H: [CH2]C(=O)CC=COC(C=C)C(=C)C + hydrogen atom, [H] | 95.9
C-H: [CH]=C(C)C(C=C)OC=CCC(C)=O + hydrogen atom, [H] | 112.1
C-H: [CH2]C(=C)C(C=C)OC=CCC(C)=O + hydrogen atom, [H] | 90.4

## COCC=CC(=O)CNC(C)=O

C-O: methyl radical, [CH3] + CC(=O)NCC(=O)C=CC[O] | 84.6
C-O: methoxy radical, C[O] + [CH2]C=CC(=O)CNC(C)=O | 68.1
C-C: [CH2]OC + [CH]=CC(=O)CNC(C)=O | 99.0
C-C: [CH]=CCOC + CC(=O)NC[C]=O | 100.4
C-C: COCC=C[C]=O + [CH2]NC(C)=O | 79.0
C-N: [CH2]C(=O)C=CCOC + CC([NH])=O | 91.4
C-N: COCC=CC(=O)C[NH] + acetyl radical, C[C]=O | 97.6
C-C: COCC=CC(=O)CN[C]=O + methyl radical, [CH3] | 89.0
C-H: [CH2]OCC=CC(=O)CNC(C)=O + hydrogen atom, [H] | 97.7
C-H: CO[CH]C=CC(=O)CNC(C)=O + hydrogen atom, [H] | 76.1
C-H: COC[C]=CC(=O)CNC(C)=O + hydrogen atom, [H] | 109.8
C-H: COCC=[C]C(=O)CNC(C)=O + hydrogen atom, [H] | 112.8
C-H: COCC=CC(=O)[CH]NC(C)=O + hydrogen atom, [H] | 80.5
N-H: COCC=CC(=O)C[N]C(C)=O + hydrogen atom, [H] | 111.1
C-H: [CH2]C(=O)NCC(=O)C=CCOC + hydrogen atom, [H] | 98.4